Bonds broken and formed (computed, gas phase, 298.15 K, bond dissociation enthalpies in kcal/mol, ±0.6 kcal/mol):

CN(C)c1cc(-c2ccccc2)[nH]n1 + S -> CN(C)c1cc(S)[nH]n1 + c1ccccc1: ΔH 9.4 kcal/mol
  broken: C-C in CN(C)c1cc(-c2ccccc2)[nH]n1 125.2, S-H in S 90.9
  formed: C-S in CN(C)c1cc(S)[nH]n1 94.1, C-H in c1ccccc1 112.6